Reaction enthalpies from bond strengths (calculated, isolated molecules, 298.15 K, bond dissociation enthalpies in kcal/mol, from a machine-learned potential, ±0.5 kcal/mol):

C=CCCC(=S)CCO + hydrogen fluoride (F) → OCF + C=CCCC(C)=S: ΔH 6.4 kcal/mol
  broken: C-C in C=CCCC(=S)CCO 70.3, F-H in hydrogen fluoride (F) 136.3
  formed: C-F in OCF 116.6, C-H in C=CCCC(C)=S 83.6

CC#CC(=S)COc1ccccc1 + hydrogen sulfide (S) → SCOc1ccccc1 + CC#CC=S: ΔH 8.3 kcal/mol
  broken: C-C in CC#CC(=S)COc1ccccc1 74.3, S-H in hydrogen sulfide (S) 90.9
  formed: C-S in SCOc1ccccc1 72.1, C-H in CC#CC=S 84.8